Bond dissociation enthalpy by substituent (calculated, gas phase, 298.15 K, machine-learned potential, ±3 kJ/mol):

substituent: molecule; product; bond dissociation enthalpy (kJ/mol)
acetoxy: COC(CC=O)COC(C)=O; CO[C](CC=O)COC(C)=O + [H]; 398.9
4-methylphenyl: COC(CC=O)Cc1ccc(C)cc1; CO[C](CC=O)Cc1ccc(C)cc1 + [H]; 396.9
H: COC(C)CC=O; CO[C](C)CC=O + [H]; 396.3
2-hydroxyethyl: COC(CC=O)CCCO; CO[C](CC=O)CCCO + [H]; 395.1
methoxy: COCC(CC=O)OC; COC[C](CC=O)OC + [H]; 390.7
methoxycarbonyl: COC(=O)CC(CC=O)OC; CO[C](CC=O)CC(=O)OC + [H]; 400.3
dimethylphosphino: COC(CC=O)CP(C)C; CO[C](CC=O)CP(C)C + [H]; 393.1
hydroxymethyl: COC(CC=O)CCO; CO[C](CC=O)CCO + [H]; 392.0

carboxy: CC(C)(C)C(NC(=O)c1ccccc1)C(=O)O; CC(C)(C)C(NC(=O)c1c[c]ccc1)C(=O)O + [H]; 471.7
vinyl: C=CC(NC(=O)c1ccccc1)C(C)(C)C; C=CC(NC(=O)c1c[c]ccc1)C(C)(C)C + [H]; 471.7
chloro: CC(C)(C)C(Cl)NC(=O)c1ccccc1; CC(C)(C)C(Cl)NC(=O)c1c[c]ccc1 + [H]; 472.6
hydroxymethyl: CC(C)(C)C(CO)NC(=O)c1ccccc1; CC(C)(C)C(CO)NC(=O)c1c[c]ccc1 + [H]; 472.6
tert-butyl: CC(C)(C)C(NC(=O)c1ccccc1)C(C)(C)C; CC(C)(C)C(NC(=O)c1c[c]ccc1)C(C)(C)C + [H]; 471.4
nitro: CC(C)(C)C(NC(=O)c1ccccc1)[N+](=O)[O-]; CC(C)(C)C(NC(=O)c1c[c]ccc1)[N+](=O)[O-] + [H]; 472.7
cyano: CC(C)(C)C(C#N)NC(=O)c1ccccc1; CC(C)(C)C(C#N)NC(=O)c1c[c]ccc1 + [H]; 472.6
carbamoyl: CC(C)(C)C(NC(=O)c1ccccc1)C(N)=O; CC(C)(C)C(NC(=O)c1c[c]ccc1)C(N)=O + [H]; 472.4
acetyl: CC(=O)C(NC(=O)c1ccccc1)C(C)(C)C; CC(=O)C(NC(=O)c1c[c]ccc1)C(C)(C)C + [H]; 472.2
ethyl: CCC(NC(=O)c1ccccc1)C(C)(C)C; CCC(NC(=O)c1c[c]ccc1)C(C)(C)C + [H]; 471.7
hydroxy: CC(C)(C)C(O)NC(=O)c1ccccc1; CC(C)(C)C(O)NC(=O)c1c[c]ccc1 + [H]; 472.2
aminomethyl: CC(C)(C)C(CN)NC(=O)c1ccccc1; CC(C)(C)C(CN)NC(=O)c1c[c]ccc1 + [H]; 471.1
fluoro: CC(C)(C)C(F)NC(=O)c1ccccc1; CC(C)(C)C(F)NC(=O)c1c[c]ccc1 + [H]; 472.3
isopropyl: CC(C)C(NC(=O)c1ccccc1)C(C)(C)C; CC(C)C(NC(=O)c1c[c]ccc1)C(C)(C)C + [H]; 471.7
trifluoromethyl: CC(C)(C)C(NC(=O)c1ccccc1)C(F)(F)F; CC(C)(C)C(NC(=O)c1c[c]ccc1)C(F)(F)F + [H]; 472.3
methoxycarbonyl: COC(=O)C(NC(=O)c1ccccc1)C(C)(C)C; COC(=O)C(NC(=O)c1c[c]ccc1)C(C)(C)C + [H]; 471.8
methylsulfonyl: CC(C)(C)C(NC(=O)c1ccccc1)S(C)(=O)=O; CC(C)(C)C(NC(=O)c1c[c]ccc1)S(C)(=O)=O + [H]; 472.5
acetamido: CC(=O)NC(NC(=O)c1ccccc1)C(C)(C)C; CC(=O)NC(NC(=O)c1c[c]ccc1)C(C)(C)C + [H]; 470.5
formyl: CC(C)(C)C(C=O)NC(=O)c1ccccc1; CC(C)(C)C(C=O)NC(=O)c1c[c]ccc1 + [H]; 472.2
cyclopropyl: CC(C)(C)C(NC(=O)c1ccccc1)C1CC1; CC(C)(C)C(NC(=O)c1c[c]ccc1)C1CC1 + [H]; 471.7
acetoxy: CC(=O)OC(NC(=O)c1ccccc1)C(C)(C)C; CC(=O)OC(NC(=O)c1c[c]ccc1)C(C)(C)C + [H]; 472.1
H: CC(C)(C)CNC(=O)c1ccccc1; CC(C)(C)CNC(=O)c1c[c]ccc1 + [H]; 471.7
methoxy: COC(NC(=O)c1ccccc1)C(C)(C)C; COC(NC(=O)c1c[c]ccc1)C(C)(C)C + [H]; 472.2
mercapto: CC(C)(C)C(S)NC(=O)c1ccccc1; CC(C)(C)C(S)NC(=O)c1c[c]ccc1 + [H]; 471.9
amino: CC(C)(C)C(N)NC(=O)c1ccccc1; CC(C)(C)C(N)NC(=O)c1c[c]ccc1 + [H]; 471.7
bromo: CC(C)(C)C(Br)NC(=O)c1ccccc1; CC(C)(C)C(Br)NC(=O)c1c[c]ccc1 + [H]; 472.6
ethynyl: C#CC(NC(=O)c1ccccc1)C(C)(C)C; C#CC(NC(=O)c1c[c]ccc1)C(C)(C)C + [H]; 471.9
dimethylamino: CN(C)C(NC(=O)c1ccccc1)C(C)(C)C; CN(C)C(NC(=O)c1c[c]ccc1)C(C)(C)C + [H]; 471.6
methylthio: CSC(NC(=O)c1ccccc1)C(C)(C)C; CSC(NC(=O)c1c[c]ccc1)C(C)(C)C + [H]; 471.8
methyl: CC(NC(=O)c1ccccc1)C(C)(C)C; CC(NC(=O)c1c[c]ccc1)C(C)(C)C + [H]; 471.5

4-methoxyphenyl: COc1ccc(-c2cccnc2O)cc1; COc1ccc(-c2c[c]cnc2O)cc1 + [H]; 478.9
isopropyl: CC(C)c1cccnc1O; CC(C)c1c[c]cnc1O + [H]; 478.9
acetoxy: CC(=O)Oc1cccnc1O; CC(=O)Oc1c[c]cnc1O + [H]; 479.7
cyano: N#Cc1cccnc1O; N#Cc1c[c]cnc1O + [H]; 482.8
2-hydroxyethyl: OCCc1cccnc1O; OCCc1c[c]cnc1O + [H]; 478.8
benzyl: Oc1ncccc1Cc1ccccc1; Oc1nc[c]cc1Cc1ccccc1 + [H]; 476.4
cyclopropyl: Oc1ncccc1C1CC1; Oc1nc[c]cc1C1CC1 + [H]; 478.5
nitro: O=[N+]([O-])c1cccnc1O; O=[N+]([O-])c1c[c]cnc1O + [H]; 482.7
carbamoyl: NC(=O)c1cccnc1O; NC(=O)c1c[c]cnc1O + [H]; 480.8
mercapto: Oc1ncccc1S; Oc1nc[c]cc1S + [H]; 479.5
ethyl: CCc1cccnc1O; CCc1c[c]cnc1O + [H]; 478.7
H: Oc1ccccn1; Oc1cc[c]cn1 + [H]; 480.1
acetamido: CC(=O)Nc1cccnc1O; CC(=O)Nc1c[c]cnc1O + [H]; 478.6
methylsulfonyl: CS(=O)(=O)c1cccnc1O; CS(=O)(=O)c1c[c]cnc1O + [H]; 482.0
amino: Nc1cccnc1O; Nc1c[c]cnc1O + [H]; 477.5
carboxymethyl: O=C(O)Cc1cccnc1O; O=C(O)Cc1c[c]cnc1O + [H]; 480.1